# Proton affinities, computed (gas phase, 298.15 K, from a machine-learned potential, ±2 kJ/mol)

## CC(=O)NCNS(=O)(=O)Cc1ccccc1

ion formed,atom,proton affinity (kJ/mol)
CC(=[OH+])NCNS(=O)(=O)Cc1ccccc1,O,918

## COC(=O)c1c[nH]c(C(=O)OC)n1

ion formed,atom,proton affinity (kJ/mol)
COC(=O)c1c[nH]c(C(=O)OC)[nH+]1,N,938
COC(=O)c1nc(C(=[OH+])OC)c[nH]1,O,890
COC(=O)c1c[nH]c(C(=[OH+])OC)n1,O,852
COC(=O)c1nc(C(=O)[OH+]C)c[nH]1,O,814
COC(=O)c1c[nH]c(C(=O)[OH+]C)n1,O,783

## O=CCC=Cc1cccc(S)c1

ion formed,atom,proton affinity (kJ/mol)
[OH+]=CCC=Cc1cccc(S)c1,O,819
O=CCC=Cc1cccc([SH2+])c1,S,802

## N#Cc1ncc(CO)cn1

ion formed,atom,proton affinity (kJ/mol)
N#Cc1ncc(CO)c[nH+]1,N,859
[NH+]#Cc1ncc(CO)cn1,N,803
N#Cc1ncc(C[OH2+])cn1,O,720